# Calculated vibrations of C=Cc1cccnc1[N+](=O)[O-], C7H6N2O2 (isolated molecules, harmonic)

Vibrational wavenumbers, cm⁻¹: 43, 73, 113, 183, 207, 262, 370, 383, 424, 465, 576, 596, 672, 682, 742, 802, 814, 827, 878, 949, 967, 1004, 1024, 1049, 1090, 1113, 1168, 1227, 1287, 1319, 1333, 1409, 1434, 1471, 1497, 1602, 1609, 1642, 1679, 3156, 3194, 3200, 3202, 3218, 3251
Zero-point energy: 324.2 kJ/mol
Entropy at 298.15 K (vibrations below 60 cm^-1 counted as 60): 401.1 J/(mol K)
Rotational constants (GHz): 1.414, 1.219, 0.718